# Computed vibrations (isolated molecules, harmonic)

## CC(=O)O/C=C/OCOc1ccccc1, C11H12O4

Vibrational wavenumbers, cm⁻¹: 16, 24, 45, 58, 78, 89, 123, 157, 208, 246, 299, 341, 371, 387, 419, 447, 511, 537, 587, 599, 620, 649, 702, 704, 766, 796, 816, 838, 908, 921, 937, 980, 996, 999, 1014, 1017, 1046, 1071, 1086, 1104, 1144, 1171, 1181, 1196, 1215, 1266, 1277, 1312, 1323, 1340, 1358, 1361, 1411, 1449, 1481, 1488, 1493, 1516, 1535, 1640, 1653, 1726, 1813, 3063, 3068, 3129, 3143, 3184, 3185, 3193, 3206, 3213, 3224, 3226, 3264
Zero-point energy: 562.0 kJ/mol
Entropy at 298.15 K (vibrations below 60 cm^-1 counted as 60): 510.3 J/(mol K)
Rotational constants (GHz): 1.244, 0.257, 0.234

## CC(=O)O/C=C/OCc1ccc(C(F)(F)F)cc1, C12H11F3O3

Vibrational wavenumbers, cm⁻¹: 7, 18, 27, 29, 55, 73, 90, 117, 129, 189, 205, 235, 284, 310, 343, 373, 390, 405, 408, 418, 474, 513, 584, 595, 600, 608, 642, 651, 688, 738, 771, 799, 829, 855, 860, 924, 939, 976, 996, 999, 1013, 1036, 1045, 1071, 1090, 1129, 1153, 1177, 1203, 1207, 1215, 1242, 1277, 1294, 1319, 1334, 1340, 1350, 1359, 1402, 1412, 1451, 1481, 1488, 1504, 1560, 1633, 1671, 1726, 1809, 3030, 3067, 3105, 3143, 3176, 3184, 3195, 3213, 3214, 3222, 3264
Zero-point energy: 561.9 kJ/mol
Entropy at 298.15 K (vibrations below 60 cm^-1 counted as 60): 563.9 J/(mol K)
Rotational constants (GHz): 0.608, 0.203, 0.171

## CC(=O)O/C=C\OCc1ccc(C(F)(F)F)cc1, C12H11F3O3

Vibrational wavenumbers, cm⁻¹: 4, 12, 23, 36, 60, 80, 95, 121, 146, 165, 208, 228, 266, 301, 334, 383, 403, 408, 413, 478, 499, 527, 584, 600, 601, 636, 642, 647, 730, 757, 764, 768, 829, 840, 859, 912, 914, 974, 984, 994, 1006, 1036, 1058, 1071, 1082, 1090, 1130, 1172, 1176, 1202, 1207, 1233, 1256, 1308, 1326, 1340, 1346, 1360, 1395, 1407, 1420, 1451, 1478, 1486, 1500, 1561, 1632, 1670, 1739, 1822, 3060, 3061, 3108, 3136, 3173, 3183, 3204, 3206, 3217, 3220, 3253
Zero-point energy: 562.3 kJ/mol
Entropy at 298.15 K (vibrations below 60 cm^-1 counted as 60): 559.6 J/(mol K)
Rotational constants (GHz): 0.655, 0.248, 0.212